Electron affinities of radicals (computed, isolated molecules, 298.15 K, ±2 kJ/mol):

radical,anion,electron affinity (kJ/mol)
CN(C)COC(=O)[C](O)C(F)(F)F,CN(C)COC(=O)[C-](O)C(F)(F)F,198.0
CN(C)COC(=O)[C](O)C=O,CN(C)COC(=O)[C-](O)C=O,224.5
CN(C)COC(=O)C([O])C=O,CN(C)COC(=O)C([O-])C=O,279.4
CN(C)COC(=O)C([O])C(F)(F)F,CN(C)COC(=O)C([O-])C(F)(F)F,310.2